Reaction thermochemistry, computed (isolated molecules, 298.15 K, ±0.03 eV):

| reaction | ΔH (eV) | ΔG (eV) |
| --- | --- | --- |
| Cc1ccc2cc([N+](=O)[O-])ccc2n1 + O -> Cc1ccc2ccccc2n1 + O[N+](=O)[O-] | 1.324 | 1.265 |
| CC(Br)CSCC#N -> C=CCSCC#N + Br | 0.738 | 0.274 |